Enthalpies of isomers of C4H10B2O4, computed (isolated molecules, 298.15 K, ±0.8 kJ/mol)

| isomer | relative enthalpy (kJ/mol) |
| --- | --- |
| OB(O)[C@@H]1CC[C@@H]1B(O)O | 9.7 |
| OB(O)[C@H]1CC[C@@H]1B(O)O | 0.0 |